# Tautomers, calculated (gas phase, 298.15 K, from a machine-learned potential, ±0.5 kcal/mol)

tautomer A	tautomer B	ΔH (A to B) (kcal/mol)	ΔG (A to B) (kcal/mol)	B at equilibrium (%)
CC(=O)C(=O)CF	CC(=O)C(O)=CF	1.8	2.6	1
CC(=O)C(=O)CF	C=C(O)C(=O)CF	5.2	6.3	<1
CC(=O)C(=O)CF	C=C(O)C(O)=CF	15.0	16.1	<1
CC(=O)C(=O)OC(F)(F)F	C=C(O)C(=O)OC(F)(F)F	3.4	4.3	<1
CC(=O)C(=O)[N+](=O)[O-]	C=C(O)C(=O)[N+](=O)[O-]	4.0	4.9	<1
CC(=O)CC(=O)C(=O)Br	CC(O)=CC(=O)C(=O)Br	-4.5	-3.3	>99
CC(=O)CC(=O)C(=O)Br	CC(=O)C=C(O)C(=O)Br	-3.9	-2.8	>99
CC(=O)CC(=O)C(=O)Br	C=C(O)C=C(O)C(=O)Br	9.0	10.4	<1
CC(=O)CC(=O)C(=O)Br	C=C(O)CC(=O)C(=O)Br	12.4	13.2	<1
CC(=O)CC(=O)C(=O)C1CC1	CC(=O)CC(O)C(O)=C1C=C1	56.1	56.3	<1
CC(=O)CC(=O)C(=O)C1CC1	C=C(O)CC(=O)C(O)=C1CC1	26.2	27.3	<1
CC(=O)CC(=O)C(=O)C1CC1	CC(=O)CC(O)C(=O)C1=CC1	37.6	37.3	<1
CC(=O)CC(=O)C(=O)C1CC1	C=C(O)CC(O)C(O)=C1C=C1	67.1	67.5	<1
CC(=O)CC(=O)C(=O)CN	CC(O)=CC(=O)C(=O)CN	-3.0	-1.4	92
CC(=O)CC(=O)C(=O)CN	CC(O)=CC(=O)C(O)C=N	0.0	2.3	2
CC(=O)CC(=O)C(=O)CN	CC(=O)C=C(O)C(O)=CN	-4.1	-2.5	98
CC(=O)CC(=O)C(=O)CN	CC(O)=CC(O)=C(O)C=N	10.0	12.3	<1
CC(=O)CC(=O)C(=O)O	CC(O)=CC(=O)C(=O)O	-4.8	-3.7	>99
CC(=O)CC(=O)C(=O)O	CC(=O)C=C(O)C(=O)O	-3.3	-2.5	99
CC(=O)CC(=O)C(=O)O	C=C(O)CC(=O)C(=O)O	10.9	12.0	<1
CC(=O)CC(=O)C(=O)O	C=C(O)C=C(O)C(=O)O	10.0	11.2	<1
CC(=O)CC(=O)C(=O)c1ccc(C)cc1	C=c1ccc(=C(O)C(=O)C=C(C)O)cc1	19.4	21.8	<1
CC(=O)CC(=O)C(=O)c1ccc(C)cc1	C=c1ccc(=C(O)C(=O)CC(C)=O)cc1	22.4	24.4	<1
CC(=O)CC(=O)C(=O)c1ccc(C)cc1	C=C1C=CC(C(=O)C(O)=CC(C)=O)C=C1	27.0	28.6	<1
CC(=O)CC(=O)C(=O)c1ccc(C)cc1	C=C(O)CC(=O)C(=O)c1ccc(C)cc1	11.9	13.0	<1